## Computed conformers (gas phase, atoms numbered as in the SMILES, hydrogens last, ±0.1 kcal/mol)

### CC(C)[C@@H]1CS[C@H](C=O)C[C@@H](C)C1

conformer,shape,relative energy (kcal/mol)
1,C1-C2-C4-C5 -178°; S6-C7-C8-O9 -118°,0.00
2,C1-C2-C4-C5 -175°; S6-C7-C8-O9 -138°,2.22
3,C1-C2-C4-C5 54°; S6-C7-C8-O9 -113°,2.30
4,C1-C2-C4-C5 -170°; S6-C7-C8-O9 -114°,2.39

### C[C@@H]1C[C@@H](CC(=O)C2CCSCC2)c2snc(S(N)(=O)=O)c21

conformer,shape,relative energy (kcal/mol)
1,C3-C4-C5-C6 -180°; C4-C5-C6-O7 2°; C5-C6-C8-C9 65°; N16-C17-S18-N19 8°; C17-S18-N19-H41 64°; C6 on C8 axial,0.00
2,C3-C4-C5-C6 -67°; C4-C5-C6-O7 -19°; C5-C6-C8-C9 177°; N16-C17-S18-N19 -12°; C17-S18-N19-H41 61°; C6 on C8 axial,1.68
3,C3-C4-C5-C6 -65°; C4-C5-C6-O7 88°; C5-C6-C8-C9 153°; N16-C17-S18-N19 -1°; C17-S18-N19-H41 64°; C6 on C8 axial,3.82
4,C3-C4-C5-C6 -71°; C4-C5-C6-O7 4°; C5-C6-C8-C9 -48°; N16-C17-S18-N19 35°; C17-S18-N19-H41 -107°; C6 on C8 axial,4.07
5,C3-C4-C5-C6 58°; C4-C5-C6-O7 62°; C5-C6-C8-C9 167°; N16-C17-S18-N19 17°; C17-S18-N19-H41 66°; C6 on C8 axial,4.29

### C[C@@H]1C[C@H](CC(=O)C2CCSCC2)c2snc(S(N)(=O)=O)c21

conformer,shape,relative energy (kcal/mol)
1,C3-C4-C5-C6 -178°; C4-C5-C6-O7 -7°; C5-C6-C8-C9 47°; N16-C17-S18-N19 126°; C17-S18-N19-H41 -102°; C6 on C8 axial,0.00
2,C3-C4-C5-C6 67°; C4-C5-C6-O7 19°; C5-C6-C8-C9 -179°; N16-C17-S18-N19 128°; C17-S18-N19-H41 -103°; C6 on C8 equatorial,0.97
3,C3-C4-C5-C6 66°; C4-C5-C6-O7 17°; C5-C6-C8-C9 -175°; N16-C17-S18-N19 128°; C17-S18-N19-H41 -103°; C6 on C8 axial,1.24
4,C3-C4-C5-C6 -52°; C4-C5-C6-O7 99°; C5-C6-C8-C9 178°; N16-C17-S18-N19 135°; C17-S18-N19-H41 -106°; C6 on C8 equatorial,1.36
5,C3-C4-C5-C6 68°; C4-C5-C6-O7 16°; C5-C6-C8-C9 76°; N16-C17-S18-N19 16°; C17-S18-N19-H41 -63°,1.38